A distorted molecule: computed positions (Å) and forces (eV/Å, ±0.009); atoms in the order of the SMILES, hydrogens last

**CO/C(C[C@H]1CO1)=N/CC(C)(C)C**

Energy above the relaxed shape: 4.916 eV

32
positions, forces
C 0.115 3.162 -1.338 5.564 0.730 5.246
O 1.025 2.118 -1.723 -1.649 2.692 -2.326
C 0.955 1.037 -1.014 3.154 -3.587 -4.702
C 1.724 -0.085 -1.876 -2.425 2.012 4.876
C 0.935 -0.596 -2.917 -0.367 -0.278 -3.013
C 1.130 -1.975 -3.289 1.596 -5.365 -1.811
O 0.018 -1.576 -2.617 -2.959 -0.783 2.174
N 0.396 0.920 0.034 -3.790 -2.104 5.741
C 0.215 -0.446 0.792 3.706 1.372 -2.137
C -0.802 -0.361 1.870 -1.163 -0.509 1.029
C -0.416 0.693 2.865 -3.723 -0.136 0.451
C -0.746 -1.718 2.563 6.157 -3.009 -7.801
C -2.300 -0.154 1.403 4.852 0.722 -6.796
H 0.259 4.020 -1.891 0.258 1.217 -1.805
H 0.708 3.450 -0.258 -2.063 -0.071 -2.371
H -0.847 3.019 -1.013 -2.252 -1.457 0.037
H 1.908 -0.799 -1.121 0.434 -1.358 0.372
H 2.595 0.343 -2.131 3.090 1.432 -1.368
H 0.500 -0.001 -3.692 0.473 0.964 -0.302
H 0.905 -2.527 -4.283 0.428 1.739 1.149
H 1.766 -2.757 -2.695 -0.617 2.039 -0.741
H 0.029 -1.312 0.113 -0.134 0.867 0.110
H 1.345 -0.630 1.170 -2.651 0.192 -0.144
H -0.408 1.656 2.488 0.251 1.800 -1.062
H -1.089 0.745 3.743 0.058 -0.362 -0.430
H 0.474 0.420 3.210 3.990 -0.692 1.596
H -1.086 -2.497 1.685 0.627 1.533 1.977
H 0.365 -2.222 2.799 -2.758 1.904 -0.208
H -1.377 -1.870 3.248 -4.600 -0.853 5.724
H -2.881 -0.086 2.199 -3.039 -0.340 3.178
H -2.486 -0.868 0.491 -0.337 0.757 2.296
H -2.304 0.847 0.836 -0.113 -1.069 1.060